## Reaction enthalpies from bond strengths (calculated, isolated molecules, 298.15 K, bond dissociation enthalpies in kJ/mol, ±1.9 kJ/mol)

FCCS + hydrogen bromide, Br -> FCBr + methanethiol, CS: ΔH 34.8 kJ/mol
  broken: C-C in FCCS 358.7, Br-H in hydrogen bromide, Br 364.7
  formed: C-Br in FCBr 291.9, C-H in methanethiol, CS 396.7

Fc1ccc(CS)cc1 + methane, C -> Cc1ccc(CS)cc1 + hydrogen fluoride, F: ΔH -35.3 kJ/mol
  broken: C-F in Fc1ccc(CS)cc1 529.6, C-H in methane, C 438.0
  formed: C-C in Cc1ccc(CS)cc1 432.6, F-H in hydrogen fluoride, F 570.3